# Isomers of C11H17N3O2S2 (calculated, isolated molecules, 298.15 K, from a machine-learned potential, ±0.8 kcal/mol)

{"isomer": "NS(=O)(=O)[C@@H]1CC[C@H](CCCc2cncnc2)S1", "relative_enthalpy_kcal_per_mol": 0.0}
{"isomer": "CSCS[C@@H]1CC[C@@H]([C@H](O)c2ccnnn2)OC1", "relative_enthalpy_kcal_per_mol": 54.4}